## Computed deprotonation enthalpies (gas phase, 298.15 K, from a machine-learned potential, ±2 kJ/mol)

### C#CC(=C)COC=C

ion formed,atom,deprotonation enthalpy (kJ/mol)
[C-]#CC(=C)COC=C,C,1546

### C#CC(=C)COC=CC=C

ion formed,atom,deprotonation enthalpy (kJ/mol)
[C-]#CC(=C)COC=CC=C,C,1536

### C#CC(=C)COC=CS(C)(=O)=O

ion formed,atom,deprotonation enthalpy (kJ/mol)
[C-]#CC(=C)COC=CS(C)(=O)=O,C,1492
C#CC(=C)COC=CS([CH2-])(=O)=O,C,1526